Distorted molecules, calculated positions (Å), relaxed positions (Å), forces (eV/Å, ±0.009) and work on the way back, half of force times distance (eV). Atoms in the order of the SMILES, hydrogens last

## C=C[C@](N)(C#N)CCCO

C1: at (-0.418, 2.458, -0.560); relaxed (-0.339, 2.357, -0.520); force (2.885, -2.943, -0.416); work (0.254)
C2: at (-1.124, 1.301, -0.666); relaxed (-1.094, 1.267, -0.612); force (0.651, 0.223, 0.372); work (0.016)
C3: at (-0.514, -0.171, -0.860); relaxed (-0.585, -0.118, -0.933); force (-2.952, 2.800, -4.337); work (0.337)
N4: at (0.828, -0.126, -1.366); relaxed (0.805, -0.080, -1.382); force (0.861, -0.702, -1.392); work (-0.015)
C5: at (-1.501, -0.763, -2.094); relaxed (-1.454, -0.671, -2.003); force (14.753, 7.450, 14.986); work (1.371)
N6: at (-2.227, -1.110, -2.755); relaxed (-2.106, -1.119, -2.849); force (-13.474, -6.601, -12.721); work (-0.188)
C7: at (-0.750, -1.039, 0.293); relaxed (-0.730, -1.057, 0.285); force (-1.620, 4.283, 3.112); work (-0.067)
C8: at (0.036, -0.614, 1.632); relaxed (-0.092, -0.608, 1.599); force (-8.814, 2.034, -1.330); work (0.592)
C9: at (1.397, -0.760, 1.631); relaxed (1.426, -0.709, 1.701); force (5.220, 5.663, 3.935); work (0.358)
O10: at (2.056, 0.440, 0.939); relaxed (2.122, 0.352, 1.085); force (0.828, -0.705, 12.735); work (0.988)
H11: at (-0.969, 3.369, -0.231); relaxed (-0.784, 3.308, -0.270); force (1.187, -0.551, -0.615); work (0.139)
H12: at (0.872, 2.172, -0.727); relaxed (0.731, 2.330, -0.666); force (-4.027, 1.944, 0.785); work (0.461)
H13: at (-2.208, 1.405, -0.526); relaxed (-2.162, 1.323, -0.435); force (0.348, -0.676, -0.064); work (0.033)
H14: at (1.058, -1.058, -1.691); relaxed (1.095, -1.009, -1.662); force (0.212, -0.674, 0.887); work (0.000)
H15: at (0.924, 0.267, -2.312); relaxed (0.889, 0.516, -2.198); force (-0.719, 0.952, 0.780); work (0.176)
H16: at (-0.403, -1.902, 0.059); relaxed (-0.339, -2.038, -0.005); force (1.911, -6.078, -1.569); work (0.525)
H17: at (-1.860, -1.105, 0.400); relaxed (-1.801, -1.194, 0.444); force (0.967, 0.053, 0.436); work (0.036)
H18: at (-0.454, -1.180, 2.438); relaxed (-0.511, -1.251, 2.377); force (0.250, -0.089, -0.243); work (0.003)
H19: at (-0.450, 0.473, 1.752); relaxed (-0.390, 0.414, 1.839); force (1.980, -1.933, 0.318); work (0.130)
H20: at (1.804, -1.655, 1.368); relaxed (1.755, -1.679, 1.303); force (1.076, -2.424, -1.161); work (0.040)
H21: at (1.693, -0.602, 2.854); relaxed (1.709, -0.681, 2.752); force (-0.202, -0.385, -3.402); work (0.187)
H22: at (1.974, 0.337, 0.124); relaxed (1.858, 0.344, 0.152); force (-1.319, -1.638, -11.098); work (-0.085)

Sum of the work: 5.293 eV. Energy above the relaxed shape: 5.477 eV

## C=C[C@H](OC/C=C\OC(C)=O)c1ccccc1

C1: at (2.708, 1.647, -2.374); relaxed (2.691, 1.620, -2.371); force (-1.383, -1.079, 1.014); work (0.028)
C2: at (2.899, 0.737, -1.400); relaxed (2.930, 0.744, -1.398); force (2.052, 0.454, -0.191); work (0.033)
C3: at (1.882, 0.158, -0.479); relaxed (1.899, 0.157, -0.476); force (0.555, -0.060, 1.260); work (0.007)
O4: at (2.203, -1.239, -0.410); relaxed (2.212, -1.231, -0.396); force (-0.433, -0.015, 0.397); work (0.001)
C5: at (1.358, -1.982, 0.511); relaxed (1.390, -1.960, 0.509); force (0.893, 0.659, -0.112); work (0.022)
C6: at (1.448, -1.402, 1.906); relaxed (1.453, -1.415, 1.901); force (-0.379, -0.369, -0.564); work (0.003)
C7: at (0.398, -0.952, 2.580); relaxed (0.398, -0.987, 2.587); force (0.325, -0.212, 0.339); work (0.005)
O8: at (-0.850, -1.111, 2.038); relaxed (-0.873, -1.119, 2.060); force (-0.456, 0.835, 0.399); work (0.006)
C9: at (-1.766, -0.152, 2.437); relaxed (-1.791, -0.191, 2.444); force (-0.963, -2.823, -1.237); work (0.063)
C10: at (-3.104, -0.532, 1.874); relaxed (-3.125, -0.511, 1.849); force (-0.434, 1.602, -1.913); work (0.045)
O11: at (-1.525, 0.751, 3.143); relaxed (-1.529, 0.741, 3.153); force (0.670, 1.742, 1.129); work (-0.004)
C12: at (0.488, 0.412, -0.893); relaxed (0.477, 0.413, -0.911); force (-1.054, -0.267, -0.810); work (0.013)
C13: at (-0.058, -0.270, -1.992); relaxed (-0.060, -0.264, -2.006); force (-0.848, 0.160, -0.418); work (0.004)
C14: at (-1.387, -0.028, -2.427); relaxed (-1.363, -0.013, -2.416); force (1.649, 1.674, 2.885); work (0.048)
C15: at (-2.161, 0.929, -1.735); relaxed (-2.139, 0.926, -1.741); force (1.316, -0.570, 0.112); work (0.015)
C16: at (-1.605, 1.607, -0.636); relaxed (-1.610, 1.603, -0.648); force (-0.223, -0.734, -0.722); work (0.006)
C17: at (-0.303, 1.331, -0.220); relaxed (-0.308, 1.340, -0.232); force (-1.044, -0.520, -1.417); work (0.009)
H18: at (1.665, 1.934, -2.570); relaxed (1.690, 1.967, -2.590); force (0.675, 0.199, -0.195); work (0.014)
H19: at (3.516, 2.011, -2.963); relaxed (3.499, 2.012, -2.971); force (0.288, 0.269, -0.278); work (-0.001)
H20: at (3.955, 0.408, -1.169); relaxed (3.941, 0.408, -1.199); force (-1.286, 0.297, -0.272); work (0.013)
H21: at (1.994, 0.614, 0.558); relaxed (2.030, 0.608, 0.516); force (0.129, -0.426, -1.053); work (0.026)
H22: at (1.773, -2.988, 0.458); relaxed (1.780, -2.976, 0.476); force (-0.098, 0.018, 0.143); work (0.001)
H23: at (0.340, -1.986, 0.135); relaxed (0.356, -1.974, 0.161); force (-0.135, -0.017, 0.151); work (0.001)
H24: at (2.396, -1.331, 2.393); relaxed (2.422, -1.338, 2.375); force (0.534, -0.028, 0.044); work (0.007)
H25: at (0.447, -0.529, 3.586); relaxed (0.441, -0.550, 3.573); force (-0.092, -0.075, -0.452); work (0.004)
H26: at (-3.017, -0.520, 0.729); relaxed (-3.039, -0.510, 0.764); force (-0.135, -0.006, 1.618); work (0.030)
H27: at (-3.470, -1.498, 2.148); relaxed (-3.437, -1.505, 2.162); force (0.181, -0.626, 0.360); work (0.008)
H28: at (-3.843, 0.233, 2.178); relaxed (-3.849, 0.230, 2.168); force (0.438, -0.442, -0.220); work (0.000)
H29: at (0.542, -0.995, -2.537); relaxed (0.553, -0.988, -2.527); force (-0.004, 0.122, 0.209); work (0.001)
H30: at (-1.774, -0.557, -3.214); relaxed (-1.772, -0.545, -3.264); force (-0.878, -1.130, -1.809); work (0.038)
H31: at (-3.162, 1.097, -2.053); relaxed (-3.153, 1.125, -2.065); force (-0.623, 0.263, -0.076); work (0.001)
H32: at (-2.209, 2.299, -0.083); relaxed (-2.209, 2.329, -0.115); force (-0.116, 0.290, 0.142); work (0.002)
H33: at (0.046, 1.847, 0.607); relaxed (0.098, 1.855, 0.630); force (0.879, 0.815, 1.533); work (0.044)

Sum of the work: 0.491 eV. Energy above the relaxed shape: 0.491 eV

## CC(=O)Oc1cccc([SiH3])c1

C1: at (3.840, 0.548, 0.613); relaxed (3.854, 0.541, 0.625); force (0.425, -0.122, 1.533); work (0.013)
C2: at (2.371, 0.405, 0.792); relaxed (2.373, 0.408, 0.801); force (-0.752, 0.735, 1.314); work (0.006)
O3: at (1.709, 0.896, 1.689); relaxed (1.717, 0.889, 1.682); force (0.750, -0.670, -1.189); work (0.010)
O4: at (1.862, -0.370, -0.197); relaxed (1.852, -0.360, -0.198); force (0.500, 0.036, -0.090); work (-0.002)
C5: at (0.505, -0.591, -0.195); relaxed (0.477, -0.583, -0.182); force (-0.552, 1.173, 0.048); work (0.013)
C6: at (0.058, -1.867, -0.052); relaxed (0.042, -1.890, -0.053); force (-0.854, -2.063, 0.047); work (0.031)
C7: at (-1.328, -2.132, -0.094); relaxed (-1.323, -2.152, -0.106); force (0.621, -0.142, -0.154); work (0.004)
C8: at (-2.225, -1.081, -0.287); relaxed (-2.227, -1.112, -0.278); force (-1.025, -1.553, 0.424); work (0.027)
C9: at (-1.816, 0.210, -0.401); relaxed (-1.786, 0.212, -0.405); force (2.874, 1.381, -0.138); work (0.045)
Si10: at (-2.997, 1.614, -0.610); relaxed (-2.999, 1.615, -0.594); force (0.629, 0.831, 0.753); work (0.006)
C11: at (-0.383, 0.457, -0.357); relaxed (-0.413, 0.465, -0.360); force (-1.733, 0.631, -0.213); work (0.029)
H12: at (4.061, 0.972, -0.324); relaxed (4.069, 0.978, -0.349); force (0.227, 0.443, -1.222); work (0.018)
H13: at (4.319, -0.423, 0.675); relaxed (4.313, -0.445, 0.651); force (-0.041, -0.174, -0.133); work (0.004)
H14: at (4.275, 1.173, 1.403); relaxed (4.256, 1.163, 1.416); force (-0.375, -0.148, -0.241); work (0.003)
H15: at (0.778, -2.692, 0.060); relaxed (0.765, -2.680, 0.081); force (-0.416, 0.512, -0.004); work (0.006)
H16: at (-1.703, -3.157, -0.016); relaxed (-1.677, -3.169, -0.013); force (0.273, 0.459, 0.035); work (0.001)
H17: at (-3.299, -1.297, -0.292); relaxed (-3.286, -1.334, -0.319); force (0.367, -0.067, -0.095); work (0.005)
H18: at (-4.045, 1.205, -1.488); relaxed (-4.087, 1.215, -1.509); force (-0.733, -0.206, -0.641); work (0.021)
H19: at (-3.602, 1.959, 0.711); relaxed (-3.596, 1.976, 0.706); force (0.111, 0.018, -0.285); work (0.001)
H20: at (-2.267, 2.810, -1.160); relaxed (-2.293, 2.790, -1.140); force (-0.274, -0.411, 0.190); work (0.010)
H21: at (-0.033, 1.496, -0.452); relaxed (-0.029, 1.472, -0.458); force (-0.022, -0.662, 0.062); work (0.008)

Sum of the work: 0.255 eV. Energy above the relaxed shape: 0.255 eV

## C[C@H](CC[N+](=O)[O-])P(C)(C)=O

C1: at (1.458, 1.002, 0.345); relaxed (1.420, 1.199, 0.602); force (-1.034, 4.863, 6.387); work (1.319)
C2: at (0.123, 0.437, 0.337); relaxed (0.123, 0.437, 0.337); force (-1.392, -1.816, -1.469); work (0.000)
C3: at (-0.216, -0.497, 1.508); relaxed (-0.216, -0.497, 1.508); force (0.283, 0.102, 0.017); work (0.000)
C4: at (-1.688, -0.874, 1.587); relaxed (-1.688, -0.874, 1.587); force (0.015, 0.069, -0.072); work (0.000)
N5: at (-2.475, 0.356, 1.905); relaxed (-2.475, 0.356, 1.905); force (-0.020, 0.061, 0.048); work (0.000)
O6: at (-2.428, 0.769, 3.055); relaxed (-2.428, 0.769, 3.055); force (0.001, -0.035, -0.034); work (0.000)
O7: at (-3.079, 0.900, 0.991); relaxed (-3.079, 0.900, 0.991); force (0.013, -0.011, -0.006); work (0.000)
P8: at (0.144, -0.501, -1.229); relaxed (0.144, -0.501, -1.229); force (-0.848, -0.606, -0.183); work (0.000)
C9: at (1.820, -1.143, -1.413); relaxed (1.820, -1.143, -1.413); force (0.070, -0.023, -0.048); work (0.000)
C10: at (-0.027, 0.744, -2.516); relaxed (-0.027, 0.744, -2.516); force (0.058, 0.078, -0.017); work (0.000)
O11: at (-0.882, -1.566, -1.283); relaxed (-0.882, -1.566, -1.283); force (-0.036, -0.162, -0.194); work (0.000)
H12: at (1.292, 1.858, 1.460); relaxed (1.292, 1.858, 1.460); force (0.612, -1.894, -2.537); work (0.000)
H13: at (1.716, 1.816, -0.246); relaxed (1.716, 1.816, -0.246); force (0.495, 0.727, -1.832); work (0.000)
H14: at (2.238, 0.515, 0.826); relaxed (2.238, 0.515, 0.826); force (1.428, -1.520, -0.005); work (0.000)
H15: at (-0.689, 1.162, 0.221); relaxed (-0.689, 1.162, 0.221); force (0.347, 0.206, 0.033); work (0.000)
H16: at (0.073, -0.018, 2.446); relaxed (0.073, -0.018, 2.446); force (0.039, 0.047, 0.002); work (0.000)
H17: at (0.354, -1.425, 1.433); relaxed (0.354, -1.425, 1.433); force (-0.010, 0.008, -0.004); work (0.000)
H18: at (-1.872, -1.561, 2.406); relaxed (-1.872, -1.561, 2.406); force (0.031, 0.002, 0.002); work (0.000)
H19: at (-2.054, -1.256, 0.641); relaxed (-2.054, -1.256, 0.641); force (-0.003, -0.016, -0.027); work (0.000)
H20: at (2.055, -1.797, -0.575); relaxed (2.055, -1.797, -0.575); force (0.001, 0.010, -0.002); work (0.000)
H21: at (1.843, -1.737, -2.326); relaxed (1.843, -1.737, -2.326); force (-0.051, -0.001, 0.002); work (0.000)
H22: at (2.563, -0.352, -1.476); relaxed (2.563, -0.352, -1.476); force (0.024, -0.072, -0.043); work (0.000)
H23: at (0.066, 0.261, -3.488); relaxed (0.066, 0.261, -3.488); force (0.012, -0.007, 0.019); work (0.000)
H24: at (-1.020, 1.182, -2.438); relaxed (-1.020, 1.182, -2.438); force (-0.015, -0.004, 0.002); work (0.000)
H25: at (0.725, 1.527, -2.428); relaxed (0.725, 1.527, -2.428); force (-0.019, -0.006, -0.035); work (0.000)

Sum of the work: 1.319 eV. Energy above the relaxed shape: 1.765 eV